Computed bond dissociation enthalpies of CC(CCl)=NO (isolated molecules, 298.15 K, ±1.8 kJ/mol):

bond	radicals formed	bond dissociation enthalpy (kJ/mol)
C-C	methyl radical ([CH3]) + ON=[C]CCl	421
C-C	C[C]=NO + [CH2]Cl	393
C-H	[CH2]C(CCl)=NO + hydrogen atom ([H])	379
C-H	CC([CH]Cl)=NO + hydrogen atom ([H])	362
O-H	CC(CCl)=N[O] + hydrogen atom ([H])	358
C-Cl	[CH2]C(C)=NO + chlorine atom ([Cl])	294
N-O	CC(=[N])CCl + hydroxyl radical ([OH])	265